**Computed conformers (gas phase, atoms numbered as in the SMILES, hydrogens last, ±0.1 kcal/mol)**

O=C(O)CCC(=O)Cc1ccccc1:

| conformer | shape | energy above the lowest (kcal/mol) |
| --- | --- | --- |
| 1 | O1-C2-O3-H15 1°; O1-C2-C4-C5 -5°; C2-C4-C5-C6 -66°; C4-C5-C6-O7 -27°; C5-C6-C8-C9 53° | 0.00 |
| 2 | O1-C2-O3-H15 1°; O1-C2-C4-C5 -3°; C2-C4-C5-C6 -65°; C4-C5-C6-O7 -31°; C5-C6-C8-C9 175° | 0.96 |
| 3 | O1-C2-O3-H15 0°; O1-C2-C4-C5 -2°; C2-C4-C5-C6 176°; C4-C5-C6-O7 -8°; C5-C6-C8-C9 -79° | 0.96 |
| 4 | O1-C2-O3-H15 0°; O1-C2-C4-C5 1°; C2-C4-C5-C6 179°; C4-C5-C6-O7 -6°; C5-C6-C8-C9 -76° | 1.00 |
| 5 | O1-C2-O3-H15 1°; O1-C2-C4-C5 -159°; C2-C4-C5-C6 61°; C4-C5-C6-O7 10°; C5-C6-C8-C9 -52° | 1.87 |

CN(C)C/C=C/[S@](C)=O:

| conformer | shape | energy above the lowest (kcal/mol) |
| --- | --- | --- |
| 1 | C1-N2-C4-C5 76°; N2-C4-C5-C6 15°; C5-C6-S7-C8 118° | 0.00 |
| 2 | C1-N2-C4-C5 160°; N2-C4-C5-C6 -13°; C5-C6-S7-C8 119° | 0.00 |
| 3 | C1-N2-C4-C5 -66°; N2-C4-C5-C6 130°; C5-C6-S7-C8 119° | 0.41 |
| 4 | C1-N2-C4-C5 -162°; N2-C4-C5-C6 14°; C5-C6-S7-C8 -125° | 1.45 |
| 5 | C1-N2-C4-C5 66°; N2-C4-C5-C6 116°; C5-C6-S7-C8 118° | 1.56 |

O=C(/C=C\[C@H](O)[C@H]1CO1)CO:

| conformer | shape | energy above the lowest (kcal/mol) |
| --- | --- | --- |
| 1 | O1-C2-C3-C4 -16°; C3-C4-C5-O6 -156°; C4-C5-O6-H15 -163°; C4-C5-C7-C8 85°; O1-C2-C10-O11 0°; hydrogen bond O6-H···O9 2.17 Å; hydrogen bond O11-H···O1 2.02 Å | 0.00 |
| 2 | O1-C2-C3-C4 13°; C3-C4-C5-O6 -66°; C4-C5-O6-H15 71°; C4-C5-C7-C8 -134°; O1-C2-C10-O11 -1°; hydrogen bond O6-H···O1 1.94 Å; hydrogen bond O11-H···O1 2.02 Å | 1.58 |
| 3 | O1-C2-C3-C4 -13°; C3-C4-C5-O6 -148°; C4-C5-O6-H15 -75°; C4-C5-C7-C8 -19°; O1-C2-C10-O11 1°; hydrogen bond O11-H···O1 2.02 Å | 2.33 |
| 4 | O1-C2-C3-C4 6°; C3-C4-C5-O6 37°; C4-C5-O6-H15 -57°; C4-C5-C7-C8 -138°; O1-C2-C10-O11 0°; hydrogen bond O6-H···O1 1.80 Å; hydrogen bond O11-H···O1 2.03 Å | 2.38 |
| 5 | O1-C2-C3-C4 14°; C3-C4-C5-O6 -70°; C4-C5-O6-H15 77°; C4-C5-C7-C8 107°; O1-C2-C10-O11 -1°; hydrogen bond O6-H···O1 2.01 Å; hydrogen bond O11-H···O1 2.03 Å | 3.01 |